Proton affinities, calculated (isolated molecules, 298.15 K, ±0.02 eV)

**C1CC2CCNC2CN1**

| ion formed | atom | proton affinity (eV) |
| --- | --- | --- |
| C1CC2CC[NH2+]CC2N1 | N | 10.192 |
| C1CC2CC[NH2+]C2CN1 | N | 9.941 |

**CC(=O)OCCC1CC1**

| ion formed | atom | proton affinity (eV) |
| --- | --- | --- |
| CC(=[OH+])OCCC1CC1 | O | 8.751 |
| CC(=O)[OH+]CCC1CC1 | O | 8.052 |

**CN(C=O)CC(C)(C)C**

| ion formed | atom | proton affinity (eV) |
| --- | --- | --- |
| CN(C=[OH+])CC(C)(C)C | O | 9.343 |